Calculated deprotonation enthalpies (gas phase, 298.15 K, machine-learned potential, ±0.7 kcal/mol)

COCNNc1nnc(OC(F)(F)F)cc1CF:

ion formed: atom | deprotonation enthalpy (kcal/mol)
COCN[N-]c1nnc(OC(F)(F)F)cc1CF: N | 337.7
COC[N-]Nc1nnc(OC(F)(F)F)cc1CF: N | 353.6

COCNc1ccc(C(=O)c2ccc3ncoc3c2)cn1:

COC[N-]c1ccc(C(=O)c2ccc3ncoc3c2)cn1: N | 341.9

COCOC(=O)n1cc(NS(=O)(=O)C2CCN2)nn1:

COCOC(=O)n1cc([N-]S(=O)(=O)C2CCN2)nn1: N | 325.6
COCOC(=O)n1cc(NS(=O)(=O)[C-]2CCN2)nn1: C | 368.1

COCOC(F)(Nc1cnn[nH]1)n1nnc(C#N)n1:

COCOC(F)([N-]c1cnn[nH]1)n1nnc(C#N)n1: N | 319.8
COCOC(F)(Nc1cnn[n-]1)n1nnc(C#N)n1: N | 322.6

COCOC1(S(C)(=O)=O)CCC(C)(O)C1N:

[CH2-]S(=O)(=O)C1(OCOC)CCC(C)(O)C1N: C | 358.5
COCOC1(S(C)(=O)=O)CCC(C)([O-])C1N: O | 360.6
COCOC1(S(C)(=O)=O)CCC(C)(O)C1[NH-]: N | 367.0